Tautomeric equilibria (calculated, isolated molecules, 298.15 K, from a machine-learned potential, ±2 kJ/mol)

| tautomer A | tautomer B | ΔH (A to B) (kJ/mol) | ΔG (A to B) (kJ/mol) |
| --- | --- | --- | --- |
| COc1ccc(CC(Br)N=O)cc1 | COc1ccc(CC(Br)=NO)cc1 | -72.3 | -70.2 |